Electron affinities of radicals, computed (gas phase, 298.15 K, machine-learned potential, ±2 kJ/mol)

{"radical": "CC(C)(C)COc1cccc(C[NH])c1", "anion": "CC(C)(C)COc1cccc(C[NH-])c1", "electron_affinity_kj_per_mol": 107}
{"radical": "CC(C)(C)COc1cccc([NH])c1", "anion": "CC(C)(C)COc1cccc([NH-])c1", "electron_affinity_kj_per_mol": 162}
{"radical": "[CH2]C(=O)c1cccc(OCN)c1", "anion": "[CH2-]C(=O)c1cccc(OCN)c1", "electron_affinity_kj_per_mol": 204}
{"radical": "[CH2]C(=O)c1cccc(OCF)c1", "anion": "[CH2-]C(=O)c1cccc(OCF)c1", "electron_affinity_kj_per_mol": 211}
{"radical": "[CH2]C(=O)c1cccc(OCCO)c1", "anion": "[CH2-]C(=O)c1cccc(OCCO)c1", "electron_affinity_kj_per_mol": 213}
{"radical": "[CH2]C(=O)c1cccc(OCCl)c1", "anion": "[CH2-]C(=O)c1cccc(OCCl)c1", "electron_affinity_kj_per_mol": 215}
{"radical": "[CH2]C(=O)c1cccc(OCS)c1", "anion": "[CH2-]C(=O)c1cccc(OCS)c1", "electron_affinity_kj_per_mol": 218}
{"radical": "[CH2]C(=O)c1cccc(OC[N+](=O)[O-])c1", "anion": "[CH2-]C(=O)c1cccc(OC[N+](=O)[O-])c1", "electron_affinity_kj_per_mol": 226}
{"radical": "CC(=O)c1cccc(OCC[O])c1", "anion": "CC(=O)c1cccc(OCC[O-])c1", "electron_affinity_kj_per_mol": 257}
{"radical": "CC(=O)c1cccc(OC[S])c1", "anion": "CC(=O)c1cccc(OC[S-])c1", "electron_affinity_kj_per_mol": 268}
{"radical": "CC(C)(C)COc1cccc(C([NH])=O)c1", "anion": "CC(C)(C)COc1cccc(C([NH-])=O)c1", "electron_affinity_kj_per_mol": 296}